Distorted molecules: computed forces (eV/Å, ±0.009) and positions (Å); atoms in the order of the SMILES, hydrogens last

CS(=O)(=O)[C@@H]1C=CC2=CC=C[C@H]21:

Energy above the relaxed shape: 0.48 eV

C1: force (1.22, 2.10, -1.18); at (-1.99, -0.99, 1.74)
S2: force (1.08, 2.36, 1.45); at (-0.97, -1.95, 0.63)
O3: force (-1.35, -0.58, -2.18); at (-1.73, -2.22, -0.52)
O4: force (0.51, -1.25, 0.84); at (-0.38, -3.00, 1.37)
C5: force (-1.33, -0.89, -1.15); at (0.39, -0.83, 0.17)
C6: force (0.31, 1.97, -0.68); at (1.12, -0.26, 1.31)
C7: force (-0.39, -0.75, -0.53); at (1.48, 1.04, 1.05)
C8: force (-0.63, -0.73, 0.42); at (1.01, 1.41, -0.29)
C9: force (-2.63, -2.67, 0.49); at (1.42, 2.11, -1.37)
C10: force (1.17, 1.76, -2.09); at (0.68, 1.54, -2.51)
C11: force (-0.46, -1.54, 0.79); at (-0.11, 0.53, -2.18)
C12: force (1.48, 1.10, 0.44); at (-0.08, 0.37, -0.69)
H13: force (0.37, -1.57, 0.75); at (-2.37, -0.05, 1.22)
H14: force (0.03, 0.04, -0.02); at (-1.38, -0.71, 2.60)
H15: force (-1.35, -0.83, 0.31); at (-2.74, -1.65, 2.06)
H16: force (0.04, 0.03, 0.17); at (1.00, -1.50, -0.45)
H17: force (0.25, -0.64, 0.95); at (1.39, -0.80, 2.17)
H18: force (0.20, 0.19, 0.27); at (2.09, 1.65, 1.68)
H19: force (2.07, 2.04, -0.29); at (2.14, 2.81, -1.37)
H20: force (-0.22, -0.39, 1.09); at (0.83, 1.91, -3.56)
H21: force (0.01, 0.27, -0.17); at (-0.73, -0.10, -2.81)
H22: force (-0.38, -0.01, 0.33); at (-1.03, 0.75, -0.33)

Bond to hydrogen, length, relaxed length, force on H away from its neighbour:
C1–H13 1.14 1.09 -1.76
C1–H14 1.09 1.09 0.01
C1–H15 1.05 1.08 1.58
C5–H16 1.10 1.09 -0.09
C6–H17 1.05 1.08 1.17
C7–H18 1.07 1.09 0.38
C9–H19 1.00 1.08 2.91
C10–H20 1.12 1.08 -1.18
C11–H21 1.09 1.08 -0.06
C12–H22 1.08 1.09 0.44

C#C/C=C/OCC(=C)F:

Energy above the relaxed shape: 3.59 eV

C1: force (-0.08, 1.22, -4.33); at (1.10, -1.31, 4.04)
C2: force (-0.17, -1.68, 6.11); at (0.93, -0.94, 2.84)
C3: force (0.56, 0.03, -1.45); at (0.21, -0.54, 1.75)
C4: force (4.08, -0.01, -1.07); at (0.92, -0.50, 0.65)
O5: force (-3.71, 2.61, -1.29); at (0.69, -0.09, -0.58)
C6: force (0.73, -8.08, -0.82); at (-0.78, 0.58, -0.72)
C7: force (8.30, -0.36, -0.99); at (-1.16, 0.78, -2.13)
C8: force (-8.93, 1.41, 7.57); at (-0.17, 0.78, -3.14)
F9: force (-3.52, 1.13, -1.03); at (-2.34, 1.21, -2.19)
H10: force (0.49, -0.38, 1.31); at (1.73, -1.57, 4.81)
H11: force (-2.53, 0.56, 0.70); at (-0.78, -0.30, 1.69)
H12: force (-1.48, 0.02, -0.24); at (2.03, -0.74, 0.74)
H13: force (0.14, 2.98, 2.20); at (-1.07, 1.28, -0.05)
H14: force (1.15, 1.87, -0.65); at (-1.44, -0.36, -0.37)
H15: force (-2.91, 1.79, -7.44); at (-0.48, 0.95, -4.01)
H16: force (7.87, -3.12, 1.43); at (0.69, 0.44, -3.14)

Bond to hydrogen, length, relaxed length, force on H away from its neighbour:
C1–H10 1.03 1.06 1.38
C3–H11 1.02 1.08 2.55
C4–H12 1.14 1.07 -1.47
C6–H13 1.01 1.09 3.48
C6–H14 1.20 1.09 -2.29
C8–H15 0.94 1.07 8.18
C8–H16 0.92 1.07 8.47